# Reaction thermochemistry, computed (gas phase, 298.15 K, ±3 kJ/mol)

{"reaction": "CCCC(C)O[N+](=O)[O-] + C ⇌ CC + CCCCO[N+](=O)[O-]", "type": "exchange of groups with methane", "delta_h_kj_per_mol": 27.3, "delta_g_kj_per_mol": 22.6, "log10_k": -4.0}
{"reaction": "CCCC(C)O[N+](=O)[O-] + O ⇌ CCCC(C)O + O[N+](=O)[O-]", "type": "hydrolysis of the nitrate", "delta_h_kj_per_mol": 27.0, "delta_g_kj_per_mol": 21.1, "log10_k": -3.7}
{"reaction": "CCCC(C)O[N+](=O)[O-] + ClCl ⇌ CC(Cl)CC(C)O[N+](=O)[O-] + Cl", "type": "chlorination of a saturated carbon", "delta_h_kj_per_mol": -133.2, "delta_g_kj_per_mol": -128.6, "log10_k": 22.5}
{"reaction": "CCCC(C)O[N+](=O)[O-] + ClCl ⇌ CCCC(CCl)O[N+](=O)[O-] + Cl", "type": "chlorination of a saturated carbon", "delta_h_kj_per_mol": -110.3, "delta_g_kj_per_mol": -108.7, "log10_k": 19.0}
{"reaction": "CCCC(C)P(=O)(OC)OC + C ⇌ CCCC + CCP(=O)(OC)OC", "type": "exchange of groups with methane", "delta_h_kj_per_mol": 11.9, "delta_g_kj_per_mol": 3.5, "log10_k": -0.6}
{"reaction": "CCCC(C)P(=O)(OC)OC + O ⇌ CCCC(C)P(=O)(O)OC + CO", "type": "hydrolysis of the phosphate", "delta_h_kj_per_mol": 9.5, "delta_g_kj_per_mol": 6.2, "log10_k": -1.1}
{"reaction": "CCCC(C)P(=O)(OC)OC + ClCl ⇌ CCC(Cl)C(C)P(=O)(OC)OC + Cl", "type": "chlorination of a saturated carbon", "delta_h_kj_per_mol": -126.7, "delta_g_kj_per_mol": -119.6, "log10_k": 21.0}
{"reaction": "CCCC(C)P(=O)(OC)OC + ClCl ⇌ COP(=O)(OC)C(C)CC(C)Cl + Cl", "type": "chlorination of a saturated carbon", "delta_h_kj_per_mol": -137.1, "delta_g_kj_per_mol": -131.5, "log10_k": 23.0}
{"reaction": "CCCCC(C)Br + N ⇌ CCCCC(C)N + Br", "type": "exchange of bromine for amino", "delta_h_kj_per_mol": 25.7, "delta_g_kj_per_mol": 27.9, "log10_k": -4.9}
{"reaction": "CCCCC(C)Br + ClCl ⇌ CC(Cl)CCC(C)Br + Cl", "type": "chlorination of a saturated carbon", "delta_h_kj_per_mol": -137.3, "delta_g_kj_per_mol": -131.3, "log10_k": 23.0}
{"reaction": "CCCCC(C)Br + ClCl ⇌ CCCC(Cl)C(C)Br + Cl", "type": "chlorination of a saturated carbon", "delta_h_kj_per_mol": -125.9, "delta_g_kj_per_mol": -120.7, "log10_k": 21.2}
{"reaction": "CCCCC(C)Br + C ⇌ CC + CCCC(C)Br", "type": "exchange of groups with methane", "delta_h_kj_per_mol": 11.3, "delta_g_kj_per_mol": 8.4, "log10_k": -1.5}
{"reaction": "CCCCC(C)C(=O)O + ClCl ⇌ CCCC(Cl)C(C)C(=O)O + Cl", "type": "chlorination of a saturated carbon", "delta_h_kj_per_mol": -127.6, "delta_g_kj_per_mol": -123.9, "log10_k": 21.7}
{"reaction": "CCCCC(C)C(=O)O + CO ⇌ CCCCC(C)C(=O)OC + O", "type": "esterification with methanol", "delta_h_kj_per_mol": -20.9, "delta_g_kj_per_mol": -15.5, "log10_k": 2.7}
{"reaction": "CCCCC(C)C(=O)O + CN ⇌ CCCCC(C)C(=O)NC + O", "type": "condensation of the acid with methylamine", "delta_h_kj_per_mol": -25.7, "delta_g_kj_per_mol": -22.9, "log10_k": 4.0}
{"reaction": "CCCCC(C)C(=O)O + C ⇌ CCC + CCC(C)C(=O)O", "type": "exchange of groups with methane", "delta_h_kj_per_mol": 11.8, "delta_g_kj_per_mol": 6.1, "log10_k": -1.1}